## Enthalpies of homolysis of Nc1cccc(C=CCO)c1 (computed, gas phase, 298.15 K, ±0.5 kcal/mol)

| bond | radicals formed | enthalpy of homolysis (kcal/mol) |
| --- | --- | --- |
| C-C | Nc1c[c]ccc1 + [CH]=CCO | 116.7 |
| C-H | Nc1[c]ccc(C=CCO)c1 + hydrogen atom, [H] | 113.5 |
| C-H | Nc1cc[c]c(C=CCO)c1 + hydrogen atom, [H] | 113.3 |
| C-H | Nc1[c]c(C=CCO)ccc1 + hydrogen atom, [H] | 112.8 |
| C-H | Nc1c[c]cc(C=CCO)c1 + hydrogen atom, [H] | 112.6 |
| C-H | Nc1cccc(C=[C]CO)c1 + hydrogen atom, [H] | 109.3 |
| O-H | Nc1cccc(C=CC[O])c1 + hydrogen atom, [H] | 105.7 |
| C-N | amino radical, [NH2] + OCC=Cc1c[c]ccc1 | 104.2 |
| C-H | Nc1cccc([C]=CCO)c1 + hydrogen atom, [H] | 104.1 |
| C-C | [CH]=Cc1cccc(N)c1 + [CH2]O | 97.8 |
| N-H | [NH]c1cccc(C=CCO)c1 + hydrogen atom, [H] | 91.4 |
| C-H | Nc1cccc(C=C[CH]O)c1 + hydrogen atom, [H] | 76.0 |
| C-O | [CH2]C=Cc1cccc(N)c1 + hydroxyl radical, [OH] | 75.0 |